## Reaction energies, calculated (isolated molecules, 298.15 K, machine-learned potential, ±0.03 eV)

| reaction | type | ΔH (eV) | ΔG (eV) |
| --- | --- | --- | --- |
| CSc1cccc(C=CCS)c1 + hydrogen bromide, Br → CSc1cccc(C(Br)CCS)c1 | addition of hydrogen bromide to the C=C bond | -0.599 | -0.116 |
| CSc1cccc(C=CCS)c1 + water, O → CSc1cccc(CC(O)CS)c1 | addition of water to the C=C bond | -0.374 | 0.123 |
| CSc1cccc(C=CCS)c1 + methane, C → C=Cc1cccc(SC)c1 + CCS | exchange of groups with methane | 0.238 | 0.138 |
| CSc1cccc(C=CCS)c1 + bromine, BrBr → CSc1cccc(C(Br)C(Br)CS)c1 | addition of bromine to the C=C bond | -1.067 | -0.546 |
| CN(C)CC=CC#N + hydrogen chloride, Cl → CN(C)CCC(Cl)C#N | addition of hydrogen chloride to the C=C bond | -0.406 | 0.060 |
| CN(C)CC=CC#N + methane, C → C=CCN(C)C + acetonitrile, CC#N | exchange of groups with methane | 0.185 | 0.129 |
| CN(C)CC=CC#N + chlorine, ClCl → CN(C)C(Cl)C=CC#N + hydrogen chloride, Cl | chlorination of a saturated carbon | -1.456 | -1.436 |
| CN(C)CC=CC#N + methane, C → CC=CC#N + trimethylamine, CN(C)C | exchange of groups with methane | 0.126 | 0.063 |
| CP(C)(=O)Cc1ccc(N)cc1 + chlorine, ClCl → CP(C)(=O)Cc1ccc(N)c(Cl)c1 + hydrogen chloride, Cl | chlorination of the aromatic ring | -1.328 | -1.297 |
| CP(C)(=O)Cc1ccc(N)cc1 + nitric acid, O[N+](=O)[O-] → CP(C)(=O)Cc1ccc(N)cc1[N+](=O)[O-] + water, O | nitration of the aromatic ring with nitric acid | -1.286 | -1.209 |
| CP(C)(=O)Cc1ccc(N)cc1 + chlorine, ClCl → CP(C)(=O)Cc1ccc(N)cc1Cl + hydrogen chloride, Cl | chlorination of the aromatic ring | -1.321 | -1.295 |
| CP(C)(=O)Cc1ccc(N)cc1 + chlorine, ClCl → CP(=O)(CCl)Cc1ccc(N)cc1 + hydrogen chloride, Cl | chlorination of a saturated carbon | -1.114 | -1.080 |
| O=C(O)c1ccncc1 + nitric acid, O[N+](=O)[O-] → O=C(O)c1ccncc1[N+](=O)[O-] + water, O | nitration of the aromatic ring with nitric acid | -0.916 | -0.849 |
| O=C(O)c1ccncc1 → pyridine, c1ccncc1 + carbon dioxide, O=C=O | loss of carbon dioxide | -0.241 | -0.680 |
| O=C(O)c1ccncc1 + chlorine, ClCl → O=C(O)c1ccncc1Cl + hydrogen chloride, Cl | chlorination of the aromatic ring | -1.022 | -0.996 |
| O=C(O)c1ccncc1 + methane, C → Cc1ccncc1 + formic acid, O=CO | exchange of groups with methane | 0.327 | 0.214 |